## Bond dissociation enthalpies of NNc1ncccn1, calculated (isolated molecules, 298.15 K, from a machine-learned potential, ±1.9 kJ/mol)

bond,radicals formed,bond dissociation enthalpy (kJ/mol)
N-N,amino radical ([NH2]) + [NH]c1ncccn1,281.8
N-H,N[N]c1ncccn1 + hydrogen atom ([H]),333.5
N-H,[NH]Nc1ncccn1 + hydrogen atom ([H]),339.3
C-N,[NH]N + [c]1ncccn1,381.8
C-H,NNc1n[c]ccn1 + hydrogen atom ([H]),445.0
C-H,NNc1nc[c]cn1 + hydrogen atom ([H]),485.0